Conformers, computed (gas phase, atoms numbered as in the SMILES, hydrogens last, machine-learned potential, ±0.4 kJ/mol)

Cc1ccc(S[C@H]2Sc3nn[nH]c3[C@@H]2N)c(F)c1:

{"conformer": "1", "shape": "C4-C5-S6-C7 94°; C5-S6-C7-S8 -51°; C13-C14-N15-H27 -58°", "relative_energy_kj_per_mol": 0.00}
{"conformer": "2", "shape": "C4-C5-S6-C7 91°; C5-S6-C7-S8 -71°; C13-C14-N15-H27 175°", "relative_energy_kj_per_mol": 1.60}
{"conformer": "3", "shape": "C4-C5-S6-C7 94°; C5-S6-C7-S8 -51°; C13-C14-N15-H27 72°", "relative_energy_kj_per_mol": 3.82}
{"conformer": "4", "shape": "C4-C5-S6-C7 -114°; C5-S6-C7-S8 73°; C13-C14-N15-H27 -64°", "relative_energy_kj_per_mol": 7.28}
{"conformer": "5", "shape": "C4-C5-S6-C7 -113°; C5-S6-C7-S8 72°; C13-C14-N15-H27 -63°", "relative_energy_kj_per_mol": 7.36}

C#CC(=C)CO/C=C\c1ccc(Cl)cc1:

{"conformer": "1", "shape": "C2-C3-C5-O6 176°; C3-C5-O6-C7 -81°; C5-O6-C7-C8 163°; C7-C8-C9-C10 -176°", "relative_energy_kj_per_mol": 0.00}
{"conformer": "2", "shape": "C2-C3-C5-O6 176°; C3-C5-O6-C7 -79°; C5-O6-C7-C8 166°; C7-C8-C9-C10 6°", "relative_energy_kj_per_mol": 0.01}
{"conformer": "3", "shape": "C2-C3-C5-O6 177°; C3-C5-O6-C7 170°; C5-O6-C7-C8 174°; C7-C8-C9-C10 -7°", "relative_energy_kj_per_mol": 4.19}
{"conformer": "4", "shape": "C2-C3-C5-O6 178°; C3-C5-O6-C7 177°; C5-O6-C7-C8 177°; C7-C8-C9-C10 178°", "relative_energy_kj_per_mol": 4.50}
{"conformer": "5", "shape": "C2-C3-C5-O6 -56°; C3-C5-O6-C7 -71°; C5-O6-C7-C8 162°; C7-C8-C9-C10 180°", "relative_energy_kj_per_mol": 4.61}

CCOc1cccc(C[N+](=O)[O-])n1:

{"conformer": "1", "shape": "C1-C2-O3-C4 -178°; C2-O3-C4-C5 179°; C7-C8-C9-N10 -114°; C8-C9-N10-O11 -135°", "relative_energy_kj_per_mol": 0.00}
{"conformer": "2", "shape": "C1-C2-O3-C4 -179°; C2-O3-C4-C5 177°; C7-C8-C9-N10 -85°; C8-C9-N10-O11 74°", "relative_energy_kj_per_mol": 0.87}
{"conformer": "3", "shape": "C1-C2-O3-C4 -79°; C2-O3-C4-C5 177°; C7-C8-C9-N10 -123°; C8-C9-N10-O11 -125°", "relative_energy_kj_per_mol": 0.96}
{"conformer": "4", "shape": "C1-C2-O3-C4 179°; C2-O3-C4-C5 -179°; C7-C8-C9-N10 78°; C8-C9-N10-O11 -80°", "relative_energy_kj_per_mol": 1.07}
{"conformer": "5", "shape": "C1-C2-O3-C4 79°; C2-O3-C4-C5 -178°; C7-C8-C9-N10 87°; C8-C9-N10-O11 100°", "relative_energy_kj_per_mol": 1.87}

C#C[C@H]1CN(O)CCO1:

{"conformer": "1", "shape": "C4-N5-O6-H14 -122°; C2 on C3 equatorial; O6 on N5 equatorial", "relative_energy_kj_per_mol": 0.00}
{"conformer": "2", "shape": "C4-N5-O6-H14 -121°; C2 on C3 axial; O6 on N5 axial", "relative_energy_kj_per_mol": 13.65}
{"conformer": "3", "shape": "C4-N5-O6-H14 116°", "relative_energy_kj_per_mol": 31.12}

C=Cn1cccc1S[C@H]1CC[C@H](C#Cc2ccccn2)CN1:

{"conformer": "1", "shape": "C1-C2-N3-C4 -13°; C6-C7-S8-C9 98°; C7-S8-C9-C10 177°; S8 on C9 equatorial; C13 on C12 equatorial", "relative_energy_kj_per_mol": 0.00}
{"conformer": "2", "shape": "C1-C2-N3-C4 -13°; C6-C7-S8-C9 99°; C7-S8-C9-C10 177°; S8 on C9 equatorial; C13 on C12 equatorial", "relative_energy_kj_per_mol": 0.03}
{"conformer": "3", "shape": "C1-C2-N3-C4 -4°; C6-C7-S8-C9 -88°; C7-S8-C9-C10 -179°; S8 on C9 equatorial; C13 on C12 equatorial", "relative_energy_kj_per_mol": 1.20}
{"conformer": "4", "shape": "C1-C2-N3-C4 7°; C6-C7-S8-C9 -82°; C7-S8-C9-C10 -49°; S8 on C9 equatorial; C13 on C12 equatorial", "relative_energy_kj_per_mol": 1.77}
{"conformer": "5", "shape": "C1-C2-N3-C4 14°; C6-C7-S8-C9 -101°; C7-S8-C9-C10 76°; S8 on C9 equatorial; C13 on C12 equatorial", "relative_energy_kj_per_mol": 4.03}

C#CC[C@H]1N[C@H]1F:

{"conformer": "1", "shape": "C2-C3-C4-N5 -162°", "relative_energy_kj_per_mol": 0.00}
{"conformer": "2", "shape": "C2-C3-C4-N5 85°", "relative_energy_kj_per_mol": 0.87}
{"conformer": "3", "shape": "C2-C3-C4-N5 -165°", "relative_energy_kj_per_mol": 8.00}
{"conformer": "4", "shape": "C2-C3-C4-N5 74°", "relative_energy_kj_per_mol": 8.02}